Conformers, computed (isolated molecules, atoms numbered as in the SMILES, hydrogens last, from a machine-learned potential, ±0.4 kJ/mol)

C=C(C)[C@@H]1CC[C@H](C#N)C1

conformer  shape              ΔE (kJ/mol)
1          C1-C2-C4-C5 -125°  0.00
2          C1-C2-C4-C5 121°   0.23
3          C1-C2-C4-C5 -126°  1.41
4          C1-C2-C4-C5 0°     1.50
5          C1-C2-C4-C5 103°   4.85

C=C(C)[C@@H]1CC[C@@H](C(C)C)C1

conformer  shape                                ΔE (kJ/mol)
1          C1-C2-C4-C5 1°; C6-C7-C8-C9 -178°    0.00
2          C1-C2-C4-C5 -124°; C6-C7-C8-C9 179°  0.49
3          C1-C2-C4-C5 -115°; C6-C7-C8-C9 178°  0.81
4          C1-C2-C4-C5 13°; C6-C7-C8-C9 -60°    1.74
5          C1-C2-C4-C5 129°; C6-C7-C8-C9 -177°  2.27

C=C(C)[C@@H]1CC[C@@H](C(F)F)C1

conformer  shape                               ΔE (kJ/mol)
1          C1-C2-C4-C5 0°; C6-C7-C8-F9 65°     0.00
2          C1-C2-C4-C5 105°; C6-C7-C8-F9 59°   1.68
3          C1-C2-C4-C5 11°; C6-C7-C8-F9 -63°   2.81
4          C1-C2-C4-C5 -119°; C6-C7-C8-F9 61°  4.94
5          C1-C2-C4-C5 108°; C6-C7-C8-F9 179°  6.48

C=C(C)[C@@H]1CC[C@H](C(F)F)C1

conformer  shape                               ΔE (kJ/mol)
1          C1-C2-C4-C5 -5°; C6-C7-C8-F9 -177°  0.00
2          C1-C2-C4-C5 118°; C6-C7-C8-F9 -54°  0.44
3          C1-C2-C4-C5 -113°; C6-C7-C8-F9 62°  2.10

C=C(C)[C@@H]1CC[C@@H](C(N)=O)C1

conformer  shape                                                   ΔE (kJ/mol)
1          C1-C2-C4-C5 0°; C6-C7-C8-N9 -134°; C7-C8-N9-H23 4°      0.00
2          C1-C2-C4-C5 -2°; C6-C7-C8-N9 -84°; C7-C8-N9-H23 7°      0.03
3          C1-C2-C4-C5 120°; C6-C7-C8-N9 -150°; C7-C8-N9-H23 -6°   0.34
4          C1-C2-C4-C5 -133°; C6-C7-C8-N9 -139°; C7-C8-N9-H23 1°   1.46
5          C1-C2-C4-C5 -124°; C6-C7-C8-N9 -86°; C7-C8-N9-H23 176°  3.43

C=C(C)[C@@H]1CC[C@H](C(N)=O)C1

conformer  shape                                                  ΔE (kJ/mol)
1          C1-C2-C4-C5 -132°; C6-C7-C8-N9 90°; C7-C8-N9-H23 -4°   0.00
2          C1-C2-C4-C5 -134°; C6-C7-C8-N9 96°; C7-C8-N9-H23 8°    0.21
3          C1-C2-C4-C5 -134°; C6-C7-C8-N9 149°; C7-C8-N9-H23 -5°  1.86
4          C1-C2-C4-C5 120°; C6-C7-C8-N9 136°; C7-C8-N9-H23 4°    2.15
5          C1-C2-C4-C5 121°; C6-C7-C8-N9 144°; C7-C8-N9-H23 174°  2.28